Computed effects of one substituent (gas phase, 298.15 K, from a machine-learned potential, ±3 kJ/mol):

Bond dissociation enthalpy

| substituent | molecule | product | bond dissociation enthalpy (kJ/mol) |
| --- | --- | --- | --- |
| 4-(trifluoromethyl)phenyl | N#CC(O)(CF)Cc1ccc(C(F)(F)F)cc1 | N#C[C](CF)Cc1ccc(C(F)(F)F)cc1 + [OH] | 361.0 |
| formyl | N#CC(O)(CF)CC=O | N#C[C](CF)CC=O + [OH] | 363.9 |
| H | CC(O)(C#N)CF | C[C](C#N)CF + [OH] | 362.5 |
| bromo | N#CC(O)(CF)CBr | N#C[C](CF)CBr + [OH] | 353.9 |
| cyano | N#CCC(O)(C#N)CF | N#CC[C](C#N)CF + [OH] | 364.0 |
| trimethylsilyl | C[Si](C)(C)CC(O)(C#N)CF | C[Si](C)(C)C[C](C#N)CF + [OH] | 349.1 |

| substituent | molecule | product | bond dissociation enthalpy (kJ/mol) |
| --- | --- | --- | --- |
| methylthio | CSc1ccc2ccc(C(C)(C)C)cc2n1 | CSc1[c]cc2ccc(C(C)(C)C)cc2n1 + [H] | 475.3 |
| acetyl | CC(=O)c1ccc2ccc(C(C)(C)C)cc2n1 | CC(=O)c1[c]cc2ccc(C(C)(C)C)cc2n1 + [H] | 481.7 |
| trifluoromethyl | CC(C)(C)c1ccc2ccc(C(F)(F)F)nc2c1 | CC(C)(C)c1ccc2c[c]c(C(F)(F)F)nc2c1 + [H] | 478.9 |
| hydroxy | CC(C)(C)c1ccc2ccc(O)nc2c1 | CC(C)(C)c1ccc2c[c]c(O)nc2c1 + [H] | 480.1 |
| amino | CC(C)(C)c1ccc2ccc(N)nc2c1 | CC(C)(C)c1ccc2c[c]c(N)nc2c1 + [H] | 471.6 |
| formyl | CC(C)(C)c1ccc2ccc(C=O)nc2c1 | CC(C)(C)c1ccc2c[c]c(C=O)nc2c1 + [H] | 482.4 |
| cyclopropyl | CC(C)(C)c1ccc2ccc(C3CC3)nc2c1 | CC(C)(C)c1ccc2c[c]c(C3CC3)nc2c1 + [H] | 472.6 |
| vinyl | C=Cc1ccc2ccc(C(C)(C)C)cc2n1 | C=Cc1[c]cc2ccc(C(C)(C)C)cc2n1 + [H] | 469.0 |
| methyl | Cc1ccc2ccc(C(C)(C)C)cc2n1 | Cc1[c]cc2ccc(C(C)(C)C)cc2n1 + [H] | 468.0 |
| mercapto | CC(C)(C)c1ccc2ccc(S)nc2c1 | CC(C)(C)c1ccc2c[c]c(S)nc2c1 + [H] | 475.4 |
| ethyl | CCc1ccc2ccc(C(C)(C)C)cc2n1 | CCc1[c]cc2ccc(C(C)(C)C)cc2n1 + [H] | 471.5 |
| tert-butyl | CC(C)(C)c1ccc2ccc(C(C)(C)C)nc2c1 | CC(C)(C)c1ccc2c[c]c(C(C)(C)C)nc2c1 + [H] | 467.2 |
| bromo | CC(C)(C)c1ccc2ccc(Br)nc2c1 | CC(C)(C)c1ccc2c[c]c(Br)nc2c1 + [H] | 478.9 |
| carboxy | CC(C)(C)c1ccc2ccc(C(=O)O)nc2c1 | CC(C)(C)c1ccc2c[c]c(C(=O)O)nc2c1 + [H] | 485.2 |
| ethynyl | C#Cc1ccc2ccc(C(C)(C)C)cc2n1 | C#Cc1[c]cc2ccc(C(C)(C)C)cc2n1 + [H] | 476.9 |
| methylsulfonyl | CC(C)(C)c1ccc2ccc(S(C)(=O)=O)nc2c1 | CC(C)(C)c1ccc2c[c]c(S(C)(=O)=O)nc2c1 + [H] | 484.6 |
| chloro | CC(C)(C)c1ccc2ccc(Cl)nc2c1 | CC(C)(C)c1ccc2c[c]c(Cl)nc2c1 + [H] | 476.2 |
| hydroxymethyl | CC(C)(C)c1ccc2ccc(CO)nc2c1 | CC(C)(C)c1ccc2c[c]c(CO)nc2c1 + [H] | 474.6 |
| nitro | CC(C)(C)c1ccc2ccc([N+](=O)[O-])nc2c1 | CC(C)(C)c1ccc2c[c]c([N+](=O)[O-])nc2c1 + [H] | 482.6 |
| acetamido | CC(=O)Nc1ccc2ccc(C(C)(C)C)cc2n1 | CC(=O)Nc1[c]cc2ccc(C(C)(C)C)cc2n1 + [H] | 477.0 |
| fluoro | CC(C)(C)c1ccc2ccc(F)nc2c1 | CC(C)(C)c1ccc2c[c]c(F)nc2c1 + [H] | 481.2 |
| dimethylamino | CN(C)c1ccc2ccc(C(C)(C)C)cc2n1 | CN(C)c1[c]cc2ccc(C(C)(C)C)cc2n1 + [H] | 462.5 |
| cyano | CC(C)(C)c1ccc2ccc(C#N)nc2c1 | CC(C)(C)c1ccc2c[c]c(C#N)nc2c1 + [H] | 480.1 |
| carbamoyl | CC(C)(C)c1ccc2ccc(C(N)=O)nc2c1 | CC(C)(C)c1ccc2c[c]c(C(N)=O)nc2c1 + [H] | 484.0 |
| methoxycarbonyl | COC(=O)c1ccc2ccc(C(C)(C)C)cc2n1 | COC(=O)c1[c]cc2ccc(C(C)(C)C)cc2n1 + [H] | 481.0 |
| acetoxy | CC(=O)Oc1ccc2ccc(C(C)(C)C)cc2n1 | CC(=O)Oc1[c]cc2ccc(C(C)(C)C)cc2n1 + [H] | 478.1 |
| aminomethyl | CC(C)(C)c1ccc2ccc(CN)nc2c1 | CC(C)(C)c1ccc2c[c]c(CN)nc2c1 + [H] | 471.9 |
| H | CC(C)(C)c1ccc2cccnc2c1 | CC(C)(C)c1ccc2c[c]cnc2c1 + [H] | 474.2 |
| methoxy | COc1ccc2ccc(C(C)(C)C)cc2n1 | COc1[c]cc2ccc(C(C)(C)C)cc2n1 + [H] | 479.3 |
| isopropyl | CC(C)c1ccc2ccc(C(C)(C)C)cc2n1 | CC(C)c1[c]cc2ccc(C(C)(C)C)cc2n1 + [H] | 470.6 |

Deprotonation enthalpy

| substituent | molecule | product | deprotonation enthalpy (kJ/mol) |
| --- | --- | --- | --- |
| methylsulfonyl | CS(=O)(=O)CC#CCc1ccccc1 | CS(=O)(=O)[CH-]C#CCc1ccccc1 | 1463.2 |
| cyano | N#CCC#CCc1ccccc1 | N#C[CH-]C#CCc1ccccc1 | 1463.5 |
| carboxy | O=C(O)CC#CCc1ccccc1 | O=C(O)[CH-]C#CCc1ccccc1 | 1460.7 |
| carbamoyl | NC(=O)CC#CCc1ccccc1 | NC(=O)[CH-]C#CCc1ccccc1 | 1487.8 |
| acetyl | CC(=O)CC#CCc1ccccc1 | CC(=O)[CH-]C#CCc1ccccc1 | 1467.2 |
| formyl | O=CCC#CCc1ccccc1 | O=C[CH-]C#CCc1ccccc1 | 1462.0 |
| methoxycarbonyl | COC(=O)CC#CCc1ccccc1 | COC(=O)[CH-]C#CCc1ccccc1 | 1471.5 |
| nitro | O=[N+]([O-])CC#CCc1ccccc1 | O=[N+]([O-])[CH-]C#CCc1ccccc1 | 1416.6 |